Computed dissociation curves (gas phase, molecules kept rigid in the shapes that they have in contact, zero with the same shapes far apart, machine-learned potential, ±0.4 kJ/mol)

N/N=C/C=O and CN, H···N

distance (Å)	interaction energy (kJ/mol)
1.66	-16.4
1.86	-29.3
2.06	-32.2
2.26	-30.6
2.46	-27.3
2.76	-21.7
3.06	-16.9
3.56	-11.0
4.06	-7.4
5.06	-3.6
6.06	-2.0
8.06	-0.8

CS(C)(=O)=O and NO, O···H

distance (Å)	interaction energy (kJ/mol)
1.47	-12.2
1.67	-33.9
1.87	-38.5
2.07	-36.1
2.27	-31.2
2.57	-23.5
2.87	-17.1
3.37	-10.0
3.87	-6.0
4.87	-2.4
5.87	-1.1
7.87	-0.3

C#C/C=C/CBr and F, C···H

distance (Å)	interaction energy (kJ/mol)
1.78	-7.9
1.98	-19.5
2.18	-22.1
2.38	-20.7
2.58	-17.8
2.88	-13.0
3.18	-8.9
3.68	-4.3
4.18	-1.8
5.18	0.1
6.18	0.4
8.18	0.2

OCCN=C=S and O=c1cccc[nH]1, H···O

distance (Å)	interaction energy (kJ/mol)
1.31	-28.3
1.51	-65.9
1.71	-73.9
1.91	-69.6
2.11	-60.8
2.41	-46.6
2.71	-34.7
3.21	-21.2
3.71	-13.4
4.71	-6.2
5.71	-3.4
7.71	-1.5

O/N=C/CCl and c1ccsc1, H···C

distance (Å)	interaction energy (kJ/mol)
1.95	-8.6
2.15	-16.8
2.35	-18.7
2.55	-17.7
2.75	-15.5
3.05	-12.0
3.35	-9.1
3.85	-5.7
4.35	-3.6
5.35	-1.6
6.35	-0.7
8.35	-0.2

CP(C)C1CC1 and O=c1cc[nH]c(=O)[nH]1, P···H

distance (Å)	interaction energy (kJ/mol)
2.03	-22.3
2.23	-36.4
2.43	-39.7
2.63	-37.7
2.83	-33.5
3.13	-26.3
3.43	-19.9
3.93	-12.2
4.43	-7.5
5.43	-3.1
6.43	-1.3
8.43	-0.5